# Electron affinities of radicals, computed (gas phase, 298.15 K, machine-learned potential, ±0.5 kcal/mol)

| radical | anion | electron affinity (kcal/mol) |
| --- | --- | --- |
| [CH2]C(=O)c1nnnn1C | [CH2-]C(=O)c1nnnn1C | 61.6 |